# Calculated bond strengths of O=[N+]([O-])c1cnc(C2CC2)cn1 (gas phase, 298.15 K, from a machine-learned potential, ±2 kJ/mol)

bond	radicals formed	bond dissociation enthalpy (kJ/mol)
C-C	O=[N+]([O-])c1cn[c]cn1 + [CH]1CC1	476.7
C-H	O=[N+]([O-])c1[c]nc(C2CC2)cn1 + hydrogen atom, [H]	456.6
C-H	O=[N+]([O-])c1cnc([C]2CC2)cn1 + hydrogen atom, [H]	420.2
C-H	O=[N+]([O-])c1cnc(C2[CH]C2)cn1 + hydrogen atom, [H]	457.5
C-H	O=[N+]([O-])c1cnc(C2CC2)[c]n1 + hydrogen atom, [H]	454.0
C-N	O=[N+][O-] + [c]1cnc(C2CC2)cn1	275.3